Enthalpies of isomers (computed, isolated molecules, 298.15 K)

C8H10N2O2 (±0.9 kJ/mol)

isomer: ΔH relative to the lowest isomer listed (kJ/mol)
C=CO[C@H](C#N)/C=C/NC(C)=O: 0
C=CO[C@H](C#N)/C=C\NC(C)=O: 1

C13H13NO (±1 kJ/mol)

COc1ccc(/C=C/C=C/CC#N)cc1: 0
COc1ccc(/C=C/C=C\CC#N)cc1: 8
COc1ccc(/C=C\C=C\CC#N)cc1: 10
COc1ccc(/C=C\C=C/CC#N)cc1: 19

C16H24BrNOS (±1.3 kJ/mol)

C[C@H]1CC[C@@H](Br)[C@H](SCc2ccc(C(C)(C)C)nc2)O1: 0
C[C@H]1CC[C@H](Br)[C@H](SCc2ccc(C(C)(C)C)nc2)O1: 7
C[C@H]1CC[C@H](Br)[C@@H](SCc2ccc(C(C)(C)C)nc2)O1: 9
C[C@H]1CC[C@@H](Br)[C@@H](SCc2ccc(C(C)(C)C)nc2)O1: 11

C8H17N3O2 (±2 kJ/mol)

CC(C)(C)CNC(=O)[C@H](N)C(N)=O: 0
CC(=O)NCNC(=O)NCC(C)C: 13
CC(=O)N[C@H]1CN(N(C)C)CCO1: 274

C12H18N4O2S (±1.2 kJ/mol)

NC[C@]12CC[C@H](NS(=O)(=O)c3cncnc3)[C@H]1CC2: 0
NC[C@]12CC[C@H]1[C@@H](NS(=O)(=O)c1cncnc1)CC2: 11
NC[C@@]12CC[C@H]1[C@@H](NS(=O)(=O)c1cncnc1)CC2: 110
NC[C@]12CC[C@@H](NS(=O)(=O)c3cncnc3)[C@@H]1CC2: 116

C16H15N3O3S (±4 kJ/mol)

CC(=O)Nc1cccc2c(NS(=O)(=O)c3ccc[nH]3)cccc12: 0
Cc1n[nH]cc1NC(=O)CS(=O)(=O)c1ccc2ccccc2c1: 25
N[C@]1(OC(=O)c2ccc3nccnc3c2)CC[C@H]2CO[C@@H]3S[C@]231: 50
NS(=O)(=O)CC(=O)Nc1cncc(CC#Cc2ccccc2)c1: 148

C17H18N4S2 (±1.4 kJ/mol)

c1cc(CC[C@H]2CCC[C@@H]2Sc2csnn2)c2ncncc2c1: 0
c1cc(CC[C@H]2CCC[C@H]2Sc2csnn2)c2ncncc2c1: 3

C6H10O3SSi (±2 kJ/mol)

C[S@](=O)CO[SiH2]c1ccco1: 0
CS(=O)(=O)[SiH2]Cc1ccco1: 36